Calculated bond dissociation enthalpies (isolated molecules, 298.15 K, from a machine-learned potential, ±2 kJ/mol):

CC1CC(N(C)C)CCC1=O

{"bond": "C-H", "radicals_formed": "[CH2]C1CC(N(C)C)CCC1=O + [H]", "bond_dissociation_enthalpy_kj_per_mol": 426.4}
{"bond": "C-H", "radicals_formed": "CC1CC(N(C)C)[CH]CC1=O + [H]", "bond_dissociation_enthalpy_kj_per_mol": 411.3}
{"bond": "C-H", "radicals_formed": "CC1[CH]C(N(C)C)CCC1=O + [H]", "bond_dissociation_enthalpy_kj_per_mol": 411.2}
{"bond": "C-H", "radicals_formed": "CC1C[C](N(C)C)CCC1=O + [H]", "bond_dissociation_enthalpy_kj_per_mol": 388.2}
{"bond": "C-H", "radicals_formed": "CC1CC(N(C)C)C[CH]C1=O + [H]", "bond_dissociation_enthalpy_kj_per_mol": 386.7}
{"bond": "C-H", "radicals_formed": "[CH2]N(C)C1CCC(=O)C(C)C1 + [H]", "bond_dissociation_enthalpy_kj_per_mol": 385.9}
{"bond": "C-H", "radicals_formed": "C[C]1CC(N(C)C)CCC1=O + [H]", "bond_dissociation_enthalpy_kj_per_mol": 369.5}
{"bond": "C-C", "radicals_formed": "[CH3] + CN(C)C1C[CH]C(=O)CC1", "bond_dissociation_enthalpy_kj_per_mol": 344.9}
{"bond": "C-N", "radicals_formed": "CC1C[CH]CCC1=O + C[N]C", "bond_dissociation_enthalpy_kj_per_mol": 327.6}
{"bond": "C-N", "radicals_formed": "C[N]C1CCC(=O)C(C)C1 + [CH3]", "bond_dissociation_enthalpy_kj_per_mol": 324.0}

CC1CC(N)CCC1=O

{"bond": "C-H", "radicals_formed": "[CH2]C1CC(N)CCC1=O + [H]", "bond_dissociation_enthalpy_kj_per_mol": 426.5}
{"bond": "N-H", "radicals_formed": "CC1CC([NH])CCC1=O + [H]", "bond_dissociation_enthalpy_kj_per_mol": 421.9}
{"bond": "C-H", "radicals_formed": "CC1[CH]C(N)CCC1=O + [H]", "bond_dissociation_enthalpy_kj_per_mol": 416.3}
{"bond": "C-H", "radicals_formed": "CC1CC(N)[CH]CC1=O + [H]", "bond_dissociation_enthalpy_kj_per_mol": 416.3}
{"bond": "C-H", "radicals_formed": "CC1CC(N)C[CH]C1=O + [H]", "bond_dissociation_enthalpy_kj_per_mol": 384.4}
{"bond": "C-H", "radicals_formed": "CC1C[C](N)CCC1=O + [H]", "bond_dissociation_enthalpy_kj_per_mol": 381.9}
{"bond": "C-H", "radicals_formed": "C[C]1CC(N)CCC1=O + [H]", "bond_dissociation_enthalpy_kj_per_mol": 367.7}
{"bond": "C-N", "radicals_formed": "CC1C[CH]CCC1=O + [NH2]", "bond_dissociation_enthalpy_kj_per_mol": 362.6}
{"bond": "C-C", "radicals_formed": "[CH3] + NC1C[CH]C(=O)CC1", "bond_dissociation_enthalpy_kj_per_mol": 341.1}